**Computed electron affinities of radicals (gas phase, 298.15 K, ±2 kJ/mol)**

{"radical": "C=C(N[NH])N1CC1", "anion": "C=C(N[NH-])N1CC1", "electron_affinity_kj_per_mol": 36}
{"radical": "C=C([N]N)N1CC1", "anion": "C=C([N-]N)N1CC1", "electron_affinity_kj_per_mol": 91}
{"radical": "C=C(N[O])C1CSCO1", "anion": "C=C(N[O-])C1CSCO1", "electron_affinity_kj_per_mol": 107}
{"radical": "C=C(N)C1CCCC[N]1", "anion": "C=C(N)C1CCCC[N-]1", "electron_affinity_kj_per_mol": 113}
{"radical": "C=C([NH])C1CCCCN1", "anion": "C=C([NH-])C1CCCCN1", "electron_affinity_kj_per_mol": 134}
{"radical": "C=C([N]O)C1CSCO1", "anion": "C=C([N-]O)C1CSCO1", "electron_affinity_kj_per_mol": 140}
{"radical": "[CH2]C(=O)C(=C)C1CCC1", "anion": "C=C(C([CH2-])=O)C1CCC1", "electron_affinity_kj_per_mol": 191}
{"radical": "C=C(C([NH])=O)C1CCC1", "anion": "C=C(C([NH-])=O)C1CCC1", "electron_affinity_kj_per_mol": 283}